Computed effects of one substituent (gas phase, 298.15 K, ±2 kJ/mol)

**Bond dissociation enthalpy**

substituent: molecule, product, bond dissociation enthalpy (kJ/mol)
- phenyl: CC(C)(C)c1cc(-c2ccccc2)n[nH]1, CC(C)(C)c1[c]c(-c2ccccc2)n[nH]1 + [H], 500.0
- 4-pyridyl: CC(C)(C)c1cc(-c2ccncc2)n[nH]1, CC(C)(C)c1[c]c(-c2ccncc2)n[nH]1 + [H], 501.2
- H: CC(C)(C)c1ccn[nH]1, CC(C)(C)c1[c]cn[nH]1 + [H], 502.3
- amino: CC(C)(C)c1cc(N)n[nH]1, CC(C)(C)c1[c]c(N)n[nH]1 + [H], 502.8
- acetoxy: CC(=O)Oc1cc(C(C)(C)C)[nH]n1, CC(=O)Oc1[c]c(C(C)(C)C)[nH]n1 + [H], 504.9
- mercapto: CC(C)(C)c1cc(S)n[nH]1, CC(C)(C)c1[c]c(S)n[nH]1 + [H], 505.1
- hydroxy: CC(C)(C)c1cc(O)n[nH]1, CC(C)(C)c1[c]c(O)n[nH]1 + [H], 507.6
- acetamido: CC(=O)Nc1cc(C(C)(C)C)[nH]n1, CC(=O)Nc1[c]c(C(C)(C)C)[nH]n1 + [H], 507.7
- bromo: CC(C)(C)c1cc(Br)n[nH]1, CC(C)(C)c1[c]c(Br)n[nH]1 + [H], 508.1
- methoxycarbonyl: COC(=O)c1cc(C(C)(C)C)[nH]n1, COC(=O)c1[c]c(C(C)(C)C)[nH]n1 + [H], 508.4
- cyano: CC(C)(C)c1cc(C#N)n[nH]1, CC(C)(C)c1[c]c(C#N)n[nH]1 + [H], 508.6
- carboxy: CC(C)(C)c1cc(C(=O)O)n[nH]1, CC(C)(C)c1[c]c(C(=O)O)n[nH]1 + [H], 510.8
- methylsulfonyl: CC(C)(C)c1cc(S(C)(=O)=O)n[nH]1, CC(C)(C)c1[c]c(S(C)(=O)=O)n[nH]1 + [H], 511.8

- tert-butyl: CC(C)(C)c1ccccc1Cc1ccccc1, CC(C)(C)c1[c]cccc1Cc1ccccc1 + [H], 458.7
- acetyl: CC(=O)c1ccccc1Cc1ccccc1, CC(=O)c1[c]cccc1Cc1ccccc1 + [H], 465.4
- isopropyl: CC(C)c1ccccc1Cc1ccccc1, CC(C)c1[c]cccc1Cc1ccccc1 + [H], 466.2
- dimethylamino: CN(C)c1ccccc1Cc1ccccc1, CN(C)c1[c]cccc1Cc1ccccc1 + [H], 467.3
- methylthio: CSc1ccccc1Cc1ccccc1, CSc1[c]cccc1Cc1ccccc1 + [H], 468.1
- cyclopropyl: c1ccc(Cc2ccccc2C2CC2)cc1, [c]1cccc(Cc2ccccc2)c1C1CC1 + [H], 468.3
- carbamoyl: NC(=O)c1ccccc1Cc1ccccc1, NC(=O)c1[c]cccc1Cc1ccccc1 + [H], 468.8
- vinyl: C=Cc1ccccc1Cc1ccccc1, C=Cc1[c]cccc1Cc1ccccc1 + [H], 469.2
- ethyl: CCc1ccccc1Cc1ccccc1, CCc1[c]cccc1Cc1ccccc1 + [H], 469.4
- aminomethyl: NCc1ccccc1Cc1ccccc1, NCc1[c]cccc1Cc1ccccc1 + [H], 469.7
- methoxy: COc1ccccc1Cc1ccccc1, COc1[c]cccc1Cc1ccccc1 + [H], 469.9
- methyl: Cc1ccccc1Cc1ccccc1, Cc1[c]cccc1Cc1ccccc1 + [H], 470.2
- H: c1ccc(Cc2ccccc2)cc1, [c]1cccc(Cc2ccccc2)c1 + [H], 470.3
- hydroxymethyl: OCc1ccccc1Cc1ccccc1, OCc1[c]cccc1Cc1ccccc1 + [H], 471.8
- formyl: O=Cc1ccccc1Cc1ccccc1, O=Cc1[c]cccc1Cc1ccccc1 + [H], 472.4
- amino: Nc1ccccc1Cc1ccccc1, Nc1[c]cccc1Cc1ccccc1 + [H], 472.7
- acetamido: CC(=O)Nc1ccccc1Cc1ccccc1, CC(=O)Nc1[c]cccc1Cc1ccccc1 + [H], 473.1
- mercapto: Sc1ccccc1Cc1ccccc1, Sc1[c]cccc1Cc1ccccc1 + [H], 473.6
- methoxycarbonyl: COC(=O)c1ccccc1Cc1ccccc1, COC(=O)c1[c]cccc1Cc1ccccc1 + [H], 473.7
- carboxy: O=C(O)c1ccccc1Cc1ccccc1, O=C(O)c1[c]cccc1Cc1ccccc1 + [H], 473.8
- trifluoromethyl: FC(F)(F)c1ccccc1Cc1ccccc1, FC(F)(F)c1[c]cccc1Cc1ccccc1 + [H], 475.0
- bromo: Brc1ccccc1Cc1ccccc1, Brc1[c]cccc1Cc1ccccc1 + [H], 475.3
- ethynyl: C#Cc1ccccc1Cc1ccccc1, C#Cc1[c]cccc1Cc1ccccc1 + [H], 476.2
- hydroxy: Oc1ccccc1Cc1ccccc1, Oc1[c]cccc1Cc1ccccc1 + [H], 477.4
- methylsulfonyl: CS(=O)(=O)c1ccccc1Cc1ccccc1, CS(=O)(=O)c1[c]cccc1Cc1ccccc1 + [H], 477.6
- chloro: Clc1ccccc1Cc1ccccc1, Clc1[c]cccc1Cc1ccccc1 + [H], 477.6
- cyano: N#Cc1ccccc1Cc1ccccc1, N#Cc1[c]cccc1Cc1ccccc1 + [H], 478.0
- acetoxy: CC(=O)Oc1ccccc1Cc1ccccc1, CC(=O)Oc1[c]cccc1Cc1ccccc1 + [H], 478.8
- fluoro: Fc1ccccc1Cc1ccccc1, Fc1[c]cccc1Cc1ccccc1 + [H], 480.0
- nitro: O=[N+]([O-])c1ccccc1Cc1ccccc1, O=[N+]([O-])c1[c]cccc1Cc1ccccc1 + [H], 481.8

**Proton affinity**

substituent: molecule, product, proton affinity (kJ/mol)
- chloro: COC(=O)CC(=N)OCCl, COC(=O)CC(=[NH2+])OCCl, 940.5
- chloromethyl: COC(=O)CC(=N)OCCCl, COC(=O)CC(=[NH2+])OCCCl, 955.1
- H: COC(=N)CC(=O)OC, COC(=[NH2+])CC(=O)OC, 955.3
- ethynyl: C#CCOC(=N)CC(=O)OC, C#CCOC(=[NH2+])CC(=O)OC, 957.1
- cyclobutyl: COC(=O)CC(=N)OCC1CCC1, COC(=O)CC(=[NH2+])OCC1CCC1, 972.3
- 2-hydroxyethyl: COC(=O)CC(=N)OCCCO, COC(=O)CC(=[NH2+])OCCCO, 989.4